A distorted molecule: calculated positions (Å), relaxed positions (Å), forces (eV/Å, ±0.009) and work on the way back, half of force times distance (eV); atoms in the order of the SMILES, hydrogens last

## CP(C)/C=C\C(=O)CC(C)(C)C

Positions:
C1 3.137 -1.910 -0.789
P2 1.597 -2.537 0.201
C3 2.732 -3.541 1.398
C4 1.544 -1.242 1.343
C5 0.976 0.039 1.023
C6 0.601 0.545 -0.479
O7 0.854 -0.297 -1.245
C8 -0.344 1.943 -0.359
C9 -1.734 1.589 -0.458
C10 -2.258 0.878 -1.496
C11 -2.233 1.036 0.971
C12 -2.540 2.902 -0.662
H13 2.762 -1.157 -1.644
H14 3.954 -1.316 -0.256
H15 3.743 -2.750 -1.486
H16 3.432 -2.977 1.621
H17 2.007 -4.041 1.961
H18 2.816 -4.383 0.607
H19 1.742 -1.268 2.206
H20 0.861 1.007 1.712
H21 -0.078 2.591 0.345
H22 -0.040 2.340 -1.525
H23 -2.079 0.981 -2.566
H24 -3.303 0.409 -1.414
H25 -1.705 -0.299 -1.655
H26 -1.906 1.609 1.740
H27 -3.252 0.689 1.092
H28 -1.788 -0.046 0.996
H29 -3.677 2.890 -0.444
H30 -2.392 3.494 0.307
H31 -2.409 3.559 -1.371

Relaxed positions:
C1 3.156 -1.909 -0.891
P2 1.698 -2.439 0.093
C3 2.556 -3.590 1.248
C4 1.478 -1.064 1.258
C5 0.952 0.148 1.004
C6 0.482 0.541 -0.339
O7 0.721 -0.158 -1.311
C8 -0.342 1.800 -0.465
C9 -1.866 1.554 -0.389
C10 -2.320 0.666 -1.544
C11 -2.245 0.901 0.940
C12 -2.556 2.912 -0.494
H13 2.851 -1.170 -1.624
H14 3.943 -1.503 -0.257
H15 3.539 -2.788 -1.410
H16 3.439 -3.143 1.707
H17 1.867 -3.906 2.029
H18 2.862 -4.479 0.698
H19 1.723 -1.286 2.293
H20 0.803 0.854 1.813
H21 -0.061 2.504 0.322
H22 -0.110 2.249 -1.432
H23 -2.069 1.119 -2.504
H24 -3.402 0.530 -1.503
H25 -1.849 -0.315 -1.508
H26 -1.915 1.507 1.786
H27 -3.328 0.792 1.005
H28 -1.804 -0.092 1.040
H29 -3.639 2.792 -0.454
H30 -2.258 3.568 0.326
H31 -2.304 3.405 -1.434

Forces:
C1 1.023 0.430 -3.768
P2 3.129 -0.904 -0.567
C3 -8.221 -6.446 -6.935
C4 -5.537 6.826 -11.795
C5 0.880 1.443 -0.033
C6 -1.139 0.587 7.884
O7 -0.327 -0.529 -4.416
C8 3.464 -3.996 -9.202
C9 -3.753 3.849 4.777
C10 -0.982 -10.576 -5.512
C11 0.819 -4.657 -3.710
C12 -2.750 -0.474 7.983
H13 0.779 -1.723 1.975
H14 -1.276 -1.001 -0.116
H15 -1.800 1.751 2.173
H16 6.658 4.412 2.688
H17 -0.408 -0.100 2.312
H18 1.491 1.105 1.323
H19 2.963 -1.258 12.141
H20 0.530 -2.687 -0.609
H21 1.275 2.360 2.943
H22 -0.760 -0.210 3.136
H23 -0.013 1.743 0.137
H24 1.220 1.534 0.281
H25 -0.972 2.460 1.107
H26 0.955 1.608 2.288
H27 -0.656 1.046 -0.475
H28 0.032 1.895 0.424
H29 1.453 -1.120 -1.046
H30 0.568 -0.132 -1.029
H31 1.353 2.763 -4.365

Work:
C1 0.202
P2 0.144
C3 1.401
C4 1.292
C5 0.068
C6 0.618
O7 0.131
C8 0.777
C9 0.345
C10 1.284
C11 0.367
C12 0.690
H13 0.066
H14 0.101
H15 0.233
H16 -0.227
H17 0.100
H18 0.041
H19 0.511
H20 0.159
H21 -0.126
H22 0.182
H23 0.124
H24 0.020
H25 0.132
H26 -0.034
H27 0.099
H28 -0.035
H29 0.088
H30 0.023
H31 -0.004

Sum of the work: 8.775 eV. Energy above the relaxed shape: 9.071 eV